Computed conformers (isolated molecules, atoms numbered as in the SMILES, hydrogens last, machine-learned potential, ±0.4 kJ/mol):

C1=CC(C2CCC2)C=CC1

{"conformer": "1", "shape": "C2-C3-C4-C5 65°", "delta_e_kj_per_mol": 0.00}
{"conformer": "2", "shape": "C2-C3-C4-C5 -55°", "delta_e_kj_per_mol": 3.03}
{"conformer": "3", "shape": "C2-C3-C4-C5 -175°", "delta_e_kj_per_mol": 5.13}
{"conformer": "4", "shape": "C2-C3-C4-C5 -168°", "delta_e_kj_per_mol": 5.37}

CC[C@@H](CC(C)(C)C)C(=O)O

{"conformer": "1", "shape": "C1-C2-C3-C4 -179°; C2-C3-C4-C5 -164°; C3-C4-C5-C6 -179°; C2-C3-C9-O10 -70°; C3-C9-O11-H29 -178°", "delta_e_kj_per_mol": 0.00}
{"conformer": "2", "shape": "C1-C2-C3-C4 73°; C2-C3-C4-C5 -158°; C3-C4-C5-C6 -56°; C2-C3-C9-O10 -84°; C3-C9-O11-H29 -176°", "delta_e_kj_per_mol": 1.83}
{"conformer": "3", "shape": "C1-C2-C3-C4 171°; C2-C3-C4-C5 -101°; C3-C4-C5-C6 55°; C2-C3-C9-O10 -27°; C3-C9-O11-H29 177°", "delta_e_kj_per_mol": 5.24}
{"conformer": "4", "shape": "C1-C2-C3-C4 74°; C2-C3-C4-C5 -160°; C3-C4-C5-C6 -177°; C2-C3-C9-O10 103°; C3-C9-O11-H29 176°", "delta_e_kj_per_mol": 5.62}
{"conformer": "5", "shape": "C1-C2-C3-C4 -58°; C2-C3-C4-C5 -157°; C3-C4-C5-C6 64°; C2-C3-C9-O10 88°; C3-C9-O11-H29 178°", "delta_e_kj_per_mol": 7.65}

Cc1cccc(CO)n1

{"conformer": "1", "shape": "C5-C6-C7-O8 178°; C6-C7-O8-H18 3°; hydrogen bond O8-H···N9 1.97 Å", "delta_e_kj_per_mol": 0.00}
{"conformer": "2", "shape": "C5-C6-C7-O8 0°; C6-C7-O8-H18 -179°", "delta_e_kj_per_mol": 11.05}

N[C@@H]1CCC(=O)[C@@H](N)C1

{"conformer": "1", "shape": "H10-N1-C2-C3 180°; C5-C7-N8-H18 -61°", "delta_e_kj_per_mol": 0.00}
{"conformer": "2", "shape": "H10-N1-C2-C3 -175°; C5-C7-N8-H18 62°", "delta_e_kj_per_mol": 7.83}
{"conformer": "3", "shape": "H10-N1-C2-C3 -59°; C5-C7-N8-H18 -50°", "delta_e_kj_per_mol": 8.79}
{"conformer": "4", "shape": "H10-N1-C2-C3 179°; C5-C7-N8-H18 -58°", "delta_e_kj_per_mol": 13.31}

N[C@@H]1CCC(=O)[C@H](N)C1

{"conformer": "1", "shape": "H10-N1-C2-C3 -180°; C5-C7-N8-H18 50°", "delta_e_kj_per_mol": 0.00}
{"conformer": "2", "shape": "H10-N1-C2-C3 -179°; C5-C7-N8-H18 54°", "delta_e_kj_per_mol": 1.18}
{"conformer": "3", "shape": "H10-N1-C2-C3 -63°; C5-C7-N8-H18 143°", "delta_e_kj_per_mol": 3.26}
{"conformer": "4", "shape": "H10-N1-C2-C3 -64°; C5-C7-N8-H18 -64°; hydrogen bond N8-H···N1 2.25 Å", "delta_e_kj_per_mol": 3.99}
{"conformer": "5", "shape": "H10-N1-C2-C3 63°; C5-C7-N8-H18 -170°; hydrogen bond N1-H···N8 2.25 Å", "delta_e_kj_per_mol": 8.19}

CS[C@@]12CCCC[C@@H]1NCC2

{"conformer": "1", "shape": "C1-S2-C3-C4 71°; S2 on C3 axial; C11 on C3 equatorial; N9 on C8 axial", "delta_e_kj_per_mol": 0.00}
{"conformer": "2", "shape": "C1-S2-C3-C4 -173°; S2 on C3 axial; C11 on C3 equatorial; N9 on C8 axial", "delta_e_kj_per_mol": 2.10}
{"conformer": "3", "shape": "C1-S2-C3-C4 55°", "delta_e_kj_per_mol": 7.34}
{"conformer": "4", "shape": "C1-S2-C3-C4 54°", "delta_e_kj_per_mol": 8.95}
{"conformer": "5", "shape": "C1-S2-C3-C4 54°", "delta_e_kj_per_mol": 12.42}